# Effects of one substituent (calculated, gas phase, 298.15 K, ±0.5 kcal/mol)

## Bond dissociation enthalpy

substituent	molecule	product	bond dissociation enthalpy (kcal/mol)
mercapto	O=C(NCBr)OCS	O=C([N]CBr)OCS + [H]	110.1
isopropyl	CC(C)COC(=O)NCBr	CC(C)COC(=O)[N]CBr + [H]	109.2
methyl	CCOC(=O)NCBr	CCOC(=O)[N]CBr + [H]	109.4
dimethylamino	CN(C)COC(=O)NCBr	CN(C)COC(=O)[N]CBr + [H]	108.8
carbamoyl	NC(=O)COC(=O)NCBr	NC(=O)COC(=O)[N]CBr + [H]	109.7
trifluoromethyl	O=C(NCBr)OCC(F)(F)F	O=C([N]CBr)OCC(F)(F)F + [H]	110.7
acetoxy	CC(=O)OCOC(=O)NCBr	CC(=O)OCOC(=O)[N]CBr + [H]	110.6
vinyl	C=CCOC(=O)NCBr	C=CCOC(=O)[N]CBr + [H]	109.7
amino	NCOC(=O)NCBr	NCOC(=O)[N]CBr + [H]	109.2
methoxycarbonyl	COC(=O)COC(=O)NCBr	COC(=O)COC(=O)[N]CBr + [H]	110.0
ethyl	CCCOC(=O)NCBr	CCCOC(=O)[N]CBr + [H]	108.9
methylsulfonyl	CS(=O)(=O)COC(=O)NCBr	CS(=O)(=O)COC(=O)[N]CBr + [H]	111.0

substituent	molecule	product	bond dissociation enthalpy (kcal/mol)
H	CC(=O)CC(O)C#N	CC(=O)C[CH]O + [C]#N	112.1
chloromethyl	CC(=O)CC(O)(C#N)CCl	CC(=O)C[C](O)CCl + [C]#N	107.5
carbamoyl	CC(=O)CC(O)(C#N)C(N)=O	CC(=O)C[C](O)C(N)=O + [C]#N	99.5
vinyl	C=CC(O)(C#N)CC(C)=O	C=C[C](O)CC(C)=O + [C]#N	97.5
trimethylsilyl	CC(=O)CC(O)(C#N)[Si](C)(C)C	CC(=O)C[C](O)[Si](C)(C)C + [C]#N	109.5
trifluoromethoxy	CC(=O)CC(O)(C#N)OC(F)(F)F	CC(=O)C[C](O)OC(F)(F)F + [C]#N	110.7

## Exchange of chlorine for hydroxyl with O

substituent	molecule	product	reaction enthalpy (kcal/mol)
H	NCCCCl	NCCCO + Cl	4.3
chloro	NCCC(Cl)Cl	NCCC(O)Cl + Cl	-4.1
methyl	CC(Cl)CCN	CC(O)CCN + Cl	3.0
aminomethyl	NCCC(Cl)CN	NCCC(O)CN + Cl	3.0
benzyl	NCCC(Cl)Cc1ccccc1	NCCC(O)Cc1ccccc1 + Cl	2.7
2-oxopropyl	CC(=O)CC(Cl)CCN	CC(=O)CC(O)CCN + Cl	1.8